## Computed conformers (gas phase, atoms numbered as in the SMILES, hydrogens last, ±0.004 eV)

### O=C1[C@@H](CO)CC[C@@H]1O

conformer	shape	relative energy (eV)
1	C2-C3-C4-O5 -65°; C3-C4-O5-H13 49°; C7-C8-O9-H19 -148°; hydrogen bond O5-H···O1 2.16 Å	0.000
2	C2-C3-C4-O5 55°; C3-C4-O5-H13 -84°; C7-C8-O9-H19 -149°	0.025
3	C2-C3-C4-O5 -176°; C3-C4-O5-H13 177°; C7-C8-O9-H19 -143°; hydrogen bond O9-H···O1 2.28 Å	0.070
4	C2-C3-C4-O5 -179°; C3-C4-O5-H13 72°; C7-C8-O9-H19 -142°; hydrogen bond O9-H···O1 2.27 Å	0.087
5	C2-C3-C4-O5 -174°; C3-C4-O5-H13 -68°; C7-C8-O9-H19 -143°; hydrogen bond O9-H···O1 2.27 Å	0.091

### O=C1[C@@H](CO)CC[C@H]1O

conformer	shape	relative energy (eV)
1	C2-C3-C4-O5 -66°; C3-C4-O5-H13 53°; C7-C8-O9-H19 134°; hydrogen bond O5-H···O1 2.10 Å; hydrogen bond O9-H···O1 2.20 Å	0.000
2	C2-C3-C4-O5 -177°; C3-C4-O5-H13 -178°; C7-C8-O9-H19 137°; hydrogen bond O9-H···O1 2.22 Å	0.078
3	C2-C3-C4-O5 56°; C3-C4-O5-H13 -71°; C7-C8-O9-H19 159°	0.079
4	C2-C3-C4-O5 60°; C3-C4-O5-H13 -165°; C7-C8-O9-H19 79°; hydrogen bond O9-H···O5 2.01 Å	0.131
5	C2-C3-C4-O5 -176°; C3-C4-O5-H13 179°; C7-C8-O9-H19 166°	0.140

### C=C[C@@]1(S(C)(=O)=O)CCNCS1

conformer	shape	relative energy (eV)
1	C1-C2-C3-S4 -95°; C2-C3-S4-C5 -49°; C2 on C3 equatorial; S4 on C3 axial	0.000
2	C1-C2-C3-S4 -118°; C2-C3-S4-C5 69°; C2 on C3 equatorial; S4 on C3 axial	0.067
3	C1-C2-C3-S4 131°; C2-C3-S4-C5 -60°; hydrogen bond N10-H···O7 2.16 Å	0.078
4	C1-C2-C3-S4 130°; C2-C3-S4-C5 -64°	0.113
5	C1-C2-C3-S4 69°; C2-C3-S4-C5 57°; C2 on C3 equatorial; S4 on C3 axial	0.139

### CO[C@@](O)(CS(C)(=O)=O)C1CC1

conformer	shape	relative energy (eV)
1	C1-O2-C3-O4 60°; O2-C3-O4-H16 65°; O2-C3-C5-S6 -57°; C3-C5-S6-C7 -154°; O2-C3-C10-C11 168°; hydrogen bond O4-H···O9 1.89 Å	0.000
2	C1-O2-C3-O4 161°; O2-C3-O4-H16 73°; O2-C3-C5-S6 -59°; C3-C5-S6-C7 75°; O2-C3-C10-C11 148°; hydrogen bond O4-H···O9 1.89 Å	0.053
3	C1-O2-C3-O4 -49°; O2-C3-O4-H16 -80°; O2-C3-C5-S6 65°; C3-C5-S6-C7 -61°; O2-C3-C10-C11 49°	0.108
4	C1-O2-C3-O4 68°; O2-C3-O4-H16 -81°; O2-C3-C5-S6 56°; C3-C5-S6-C7 -76°; O2-C3-C10-C11 100°	0.129

### CP(C)C#CCC=O

conformer	shape	relative energy (eV)
1	C5-C6-C7-O8 138°	0.000
2	C5-C6-C7-O8 -136°	0.004
3	C5-C6-C7-O8 0°	0.030

### CC(=O)NCC(=O)CC1CC1

conformer	shape	relative energy (eV)
1	C1-C2-N4-C5 177°; C2-N4-C5-C6 -177°; N4-C5-C6-O7 3°; C5-C6-C8-C9 -169°; C6-C8-C9-C10 157°	0.000
2	C1-C2-N4-C5 180°; C2-N4-C5-C6 176°; N4-C5-C6-O7 4°; C5-C6-C8-C9 -52°; C6-C8-C9-C10 -146°	0.006
3	C1-C2-N4-C5 179°; C2-N4-C5-C6 176°; N4-C5-C6-O7 5°; C5-C6-C8-C9 102°; C6-C8-C9-C10 -24°	0.043
4	C1-C2-N4-C5 167°; C2-N4-C5-C6 -77°; N4-C5-C6-O7 -18°; C5-C6-C8-C9 162°; C6-C8-C9-C10 -159°	0.058
5	C1-C2-N4-C5 -167°; C2-N4-C5-C6 87°; N4-C5-C6-O7 18°; C5-C6-C8-C9 82°; C6-C8-C9-C10 78°	0.061